Electron affinities of radicals, calculated (isolated molecules, 298.15 K, from a machine-learned potential, ±0.03 eV)

radical: anion; electron affinity (eV)
- [NH]CCC(=O)ON=CC1CC1: [NH-]CCC(=O)ON=CC1CC1; 1.026
- NC[CH]C(=O)ON=CC1CC1: NC[CH-]C(=O)ON=CC1CC1; 1.916
- O=C1NC(=O)C(CCO)[C]1Cc1ccccc1: O=C1NC(=O)C(CCO)[C-]1Cc1ccccc1; 2.449
- O=C1NC(=O)C(Cc2ccccc2)[C]1CCO: O=C1NC(=O)C(Cc2ccccc2)[C-]1CCO; 2.518
- [O]CCC1C(=O)NC(=O)C1Cc1ccccc1: O=C1NC(=O)C(Cc2ccccc2)C1CC[O-]; 2.589
- O=[N+]([O-])c1cc([S])[nH]n1: O=[N+]([O-])c1cc([S-])[nH]n1; 3.222
- O=[N+]([O-])C1=N[N]C(S)=C1: O=[N+]([O-])c1cc(S)[n-]n1; 3.811
- O=C1[N]C(=O)C(Cc2ccccc2)C1CCO: O=C1[N-]C(=O)C(Cc2ccccc2)C1CCO; 4.470